Computed conformers (gas phase, atoms numbered as in the SMILES, hydrogens last, from a machine-learned potential, ±0.4 kJ/mol)

**C[C@H](CCC[C@@H]1C[C@H]1C(C)(C)C)COc1nnoc1C#CNN**

conformer: shape, relative energy (kJ/mol)
1: C1-C2-C3-C4 62°; C2-C3-C4-C5 174°; C3-C4-C5-C6 61°; C4-C5-C6-C7 -93°; C7-C8-C9-C10 153°, 0.0
2: C1-C2-C3-C4 92°; C2-C3-C4-C5 -62°; C3-C4-C5-C6 -60°; C4-C5-C6-C7 -82°; C7-C8-C9-C10 39°, 1.9
3: C1-C2-C3-C4 97°; C2-C3-C4-C5 -62°; C3-C4-C5-C6 -178°; C4-C5-C6-C7 -85°; C7-C8-C9-C10 -86°, 2.8
4: C1-C2-C3-C4 -63°; C2-C3-C4-C5 176°; C3-C4-C5-C6 64°; C4-C5-C6-C7 -92°; C7-C8-C9-C10 -86°, 3.5
5: C1-C2-C3-C4 -63°; C2-C3-C4-C5 -180°; C3-C4-C5-C6 -180°; C4-C5-C6-C7 -81°; C7-C8-C9-C10 -83°, 6.8

**C[C@H](CCC[C@@H]1C[C@@H]1C(C)(C)C)COc1nnoc1C#CNN**

1: C1-C2-C3-C4 -178°; C2-C3-C4-C5 -60°; C3-C4-C5-C6 -177°; C4-C5-C6-C7 154°; C7-C8-C9-C10 73°, 0.0
2: C1-C2-C3-C4 62°; C2-C3-C4-C5 176°; C3-C4-C5-C6 177°; C4-C5-C6-C7 -93°; C7-C8-C9-C10 -35°, 0.4
3: C1-C2-C3-C4 66°; C2-C3-C4-C5 62°; C3-C4-C5-C6 165°; C4-C5-C6-C7 157°; C7-C8-C9-C10 76°, 1.4
4: C1-C2-C3-C4 67°; C2-C3-C4-C5 59°; C3-C4-C5-C6 49°; C4-C5-C6-C7 152°; C7-C8-C9-C10 -167°, 2.1
5: C1-C2-C3-C4 68°; C2-C3-C4-C5 -179°; C3-C4-C5-C6 -61°; C4-C5-C6-C7 -74°; C7-C8-C9-C10 -12°, 2.1

**O=S(=O)(c1ccncn1)[C@H]1CCC[C@H]2CCC[C@@H]3CNCC[C@]231**

1: O1-S2-C4-C5 -20°; O1-S2-C10-C11 -48°, 0.0
2: O1-S2-C4-C5 -19°; O1-S2-C10-C11 -56°; S2 on C10 equatorial; C15 on C14 equatorial; C22 on C23 equatorial; C18 on C23 axial; C13 on C14 axial; C19 on C18 equatorial; C22 on C23 axial; C10 on C23 equatorial; C17 on C18 axial; C10 on C23 axial; C14 on C23 equatorial, 3.2
3: O1-S2-C4-C5 -18°; O1-S2-C10-C11 -55°, 4.4
4: O1-S2-C4-C5 27°; O1-S2-C10-C11 -89°; S2 on C10 equatorial; C15 on C14 equatorial; C22 on C23 equatorial; C18 on C23 axial; C13 on C14 axial; C19 on C18 equatorial; C22 on C23 axial; C10 on C23 equatorial; C17 on C18 axial; C10 on C23 axial; C14 on C23 equatorial, 10.4